**Computed enthalpies of isomers (gas phase, 298.15 K, from a machine-learned potential, ±0.4 kcal/mol)**

**C12H16N4O5S**

isomer: relative enthalpy (kcal/mol)
NS(=O)(=O)[C@@]1(NC(=O)c2ccncc2)CO[C@@H]2OCN[C@@H]2C1: 0.0
NS(=O)(=O)[C@@]1(NC(=O)c2ccncc2)CO[C@H]2OCN[C@H]2C1: 3.2
NS(=O)(=O)[C@@]1(NC(=O)c2ccncc2)CO[C@@H]2OCN[C@H]2C1: 8.3
NS(=O)(=O)[C@@]1(NC(=O)c2ccncc2)CO[C@H]2OCN[C@@H]2C1: 10.7

**C8H12S**

C=C[C@@H]1CCC=C[C@H]1S: 0.0
C=C(C)/C=C/C=C\SC: 9.6
C=C[C@@H]1C[C@H]1/C=C\SC: 26.6
S=C(CC1CC1)C1CC1: 27.2
SCC=C=CC1CCC1: 35.3